## Electron affinities of radicals (computed, gas phase, 298.15 K, ±2 kJ/mol)

radical	anion	electron affinity (kJ/mol)
C[Si](C)(C)C1CCOC1C(O)[N]O	C[Si](C)(C)C1CCOC1C(O)[N-]O	108.6
C[Si](C)(C)C1CCOC1C(O)N[O]	C[Si](C)(C)C1CCOC1C(O)N[O-]	135.3
C[Si](C)(C)C1CCOC1C([O])NO	C[Si](C)(C)C1CCOC1C([O-])NO	280.1